Torsional profiles, calculated (gas phase, the rest relaxed at each angle, atoms numbered as in the SMILES, hydrogens last, from a machine-learned potential, ±0.004 eV)

**COC[C@@H]1CC1=O**

| C1-O2-C3-C4 angle (degrees) | relative energy (eV) |
| --- | --- |
| 0 | 0.235 |
| 30 | 0.155 |
| 60 | 0.047 |
| 90 | 0.072 |
| 120 | 0.113 |
| 150 | 0.054 |
| 180 | 0.000 |
| 210 | 0.052 |
| 240 | 0.107 |
| 270 | 0.055 |
| 300 | 0.027 |
| 330 | 0.132 |

**CP(C)[N@@]1C[C@@H]1C(F)F**

| C1-P2-N4-C5 angle (degrees) | relative energy (eV) |
| --- | --- |
| 0 | 0.272 |
| 30 | 0.269 |
| 60 | 0.116 |
| 90 | 0.079 |
| 120 | 0.127 |
| 150 | 0.111 |
| 180 | 0.018 |
| 210 | 0.005 |
| 240 | 0.091 |
| 270 | 0.099 |
| 300 | 0.054 |
| 330 | 0.103 |

**CC1(S)OCCO1**

| C1-C2-S3-H11 angle (degrees) | relative energy (eV) |
| --- | --- |
| 0 | 0.133 |
| 30 | 0.068 |
| 60 | 0.007 |
| 90 | 0.014 |
| 120 | 0.064 |
| 150 | 0.085 |
| 180 | 0.105 |
| 210 | 0.085 |
| 240 | 0.064 |
| 270 | 0.014 |
| 300 | 0.007 |
| 330 | 0.068 |